Bonds broken and formed, computed (isolated molecules, 298.15 K, bond dissociation enthalpies in kcal/mol, ±0.5 kcal/mol)

FC#CCc1ccc(C(F)(F)F)cc1 + N (ammonia) -> NCC#CF + FC(F)(F)c1ccccc1 (trifluoromethylbenzene); broken C-C in FC#CCc1ccc(C(F)(F)F)cc1 92.0, N-H in N (ammonia) 107.2; formed C-N in NCC#CF 75.1, C-H in FC(F)(F)c1ccccc1 (trifluoromethylbenzene) 113.1; ΔH 199.2 - 188.2 = 11.0 kcal/mol

FCC#CCC1CC1 + F (hydrogen fluoride) -> FCC#CCF + C1CC1 (cyclopropane); broken C-C in FCC#CCC1CC1 87.4, F-H in F (hydrogen fluoride) 136.3; formed C-F in FCC#CCF 97.0, C-H in C1CC1 (cyclopropane) 108.7; ΔH 223.7 - 205.7 = 18.0 kcal/mol

FCC#CCc1ccccc1 + N (ammonia) -> NCC#CCc1ccccc1 + F (hydrogen fluoride); broken C-F in FCC#CCc1ccccc1 97.5, N-H in N (ammonia) 107.2; formed C-N in NCC#CCc1ccccc1 73.0, F-H in F (hydrogen fluoride) 136.3; ΔH 204.7 - 209.3 = -4.6 kcal/mol